One bond to hydrogen stretched or pressed, computed positions (Å) and forces (kcal/mol/Å, ±0.2). Atoms in the order of the SMILES, hydrogens last

molecule                               bond    relaxed length (Å)  length (Å)  force on H, away from its neighbour (kcal/mol/Å)  energy above the relaxed shape (kcal/mol)
COC(=O)[C@H]1CC[C@@H]([S@@](C)=O)C1=O  C7–H21  1.091               1.308       -89.0                                             11.9
CC(=O)[C@H](Cc1ccc(C)cc1)C(=O)O        C1–H18  1.091               1.200       -61.3                                             3.7

COC(=O)[C@H]1CC[C@@H]([S@@](C)=O)C1=O:

atom x y z Fx Fy Fz
C1 1.115 0.630 -3.960 0.1 0.4 0.2
O2 0.926 -0.276 -2.864 0.3 0.1 -0.3
C3 1.099 0.274 -1.659 -0.4 0.4 0.3
O4 1.434 1.416 -1.476 0.1 -0.1 0.1
C5 0.787 -0.705 -0.559 0.3 0.2 0.2
C6 1.610 -0.544 0.716 -0.2 -6.1 -0.8
C7 0.715 -1.145 1.806 2.5 -75.1 -3.9
C8 -0.687 -0.677 1.431 -0.3 -5.2 -0.3
S9 -0.963 0.985 2.181 0.4 1.5 0.2
C10 -2.728 1.030 1.876 -0.2 -0.3 0.4
O11 -0.776 0.802 3.637 0.2 -0.3 0.3
C12 -0.661 -0.533 -0.083 0.4 0.1 -0.9
O13 -1.608 -0.298 -0.789 0.0 -0.1 0.5
H14 2.124 1.032 -3.946 -0.4 -0.2 0.0
H15 0.401 1.447 -3.894 0.2 -0.2 0.0
H16 0.944 0.042 -4.854 0.0 0.0 -0.1
H17 0.859 -1.721 -0.951 0.1 -0.4 0.2
H18 1.774 0.519 0.895 -0.6 0.7 1.1
H19 2.580 -1.031 0.652 -0.3 0.5 0.1
H20 0.987 -0.835 2.812 0.2 -5.1 0.2
H21 0.757 -2.452 1.760 -3.0 88.9 3.3
H22 -1.503 -1.311 1.774 0.4 0.6 0.0
H23 -3.083 1.993 2.235 0.2 -0.3 -0.1
H24 -2.909 0.920 0.809 -0.2 -0.1 -0.3
H25 -3.188 0.222 2.443 0.1 0.2 -0.1

CC(=O)[C@H](Cc1ccc(C)cc1)C(=O)O:

atom x y z Fx Fy Fz
C1 -0.650 2.347 0.049 -23.2 -47.5 -13.7
C2 0.794 2.131 0.373 -1.2 -3.0 -2.4
O3 1.281 2.489 1.432 0.1 0.6 1.2
C4 1.644 1.419 -0.664 0.6 0.6 0.7
C5 1.857 -0.051 -0.216 -0.6 -0.3 0.2
C6 0.557 -0.785 -0.047 0.3 -0.1 0.2
C7 -0.160 -1.226 -1.161 0.6 0.0 0.0
C8 -1.398 -1.836 -1.012 0.0 0.0 -0.1
C9 -1.958 -2.028 0.253 -0.3 0.0 -0.1
C10 -3.284 -2.716 0.410 -0.1 0.1 0.8
C11 -1.239 -1.589 1.362 0.4 0.2 0.3
C12 0.002 -0.977 1.216 0.0 -0.1 -0.6
C13 3.024 2.033 -0.885 -0.3 -0.3 -0.3
O14 3.556 1.995 -1.961 0.1 0.1 -0.3
O15 3.630 2.539 0.190 -0.3 0.3 0.9
H16 -0.723 3.008 -0.815 -0.8 -1.7 -1.0
H17 -1.164 2.785 0.898 -1.0 -1.6 0.0
H18 -1.154 1.302 -0.258 26.0 53.2 15.7
H19 1.139 1.420 -1.628 -0.4 0.0 -0.4
H20 2.412 -0.049 0.722 0.0 0.0 0.0
H21 2.478 -0.532 -0.973 -0.1 0.1 0.0
H22 0.255 -1.087 -2.152 -0.1 -0.1 0.1
H23 -1.938 -2.170 -1.889 -0.1 -0.1 -0.1
H24 -3.988 -2.396 -0.356 0.0 0.1 -0.3
H25 -3.171 -3.797 0.322 0.0 -0.2 -0.1
H26 -3.720 -2.506 1.385 0.0 -0.1 -0.3
H27 -1.653 -1.726 2.352 -0.1 -0.1 -0.1
H28 0.539 -0.636 2.092 0.0 0.0 0.1
H29 2.992 2.546 0.930 0.5 -0.1 -0.4